Conformers (computed, gas phase, atoms numbered as in the SMILES, hydrogens last, machine-learned potential, ±0.1 kcal/mol)

**NN[C@@]1(Oc2ccccc2)NCCCO1**

| conformer | shape | relative energy (kcal/mol) |
| --- | --- | --- |
| 1 | H16-N1-N2-C3 83°; N1-N2-C3-O4 54°; N2-C3-O4-C5 177°; C3-O4-C5-C6 79°; N2 on C3 axial; O4 on C3 equatorial | 0.00 |
| 2 | H16-N1-N2-C3 -76°; N1-N2-C3-O4 -52°; N2-C3-O4-C5 -45°; C3-O4-C5-C6 140°; N2 on C3 axial; O4 on C3 equatorial | 0.36 |
| 3 | H16-N1-N2-C3 91°; N1-N2-C3-O4 166°; N2-C3-O4-C5 81°; C3-O4-C5-C6 -34°; N2 on C3 equatorial; O4 on C3 axial | 2.02 |
| 4 | H16-N1-N2-C3 80°; N1-N2-C3-O4 -57°; N2-C3-O4-C5 -169°; C3-O4-C5-C6 -90° | 3.58 |
| 5 | H16-N1-N2-C3 33°; N1-N2-C3-O4 -168°; N2-C3-O4-C5 -65°; C3-O4-C5-C6 3°; hydrogen bond N1-H···N11 2.29 Å | 3.90 |

**NN[C@@]1(Oc2cnc[nH]2)CC[C@@H](F)N1**

| conformer | shape | relative energy (kcal/mol) |
| --- | --- | --- |
| 1 | H15-N1-N2-C3 -28°; N1-N2-C3-O4 168°; N2-C3-O4-C5 75°; C3-O4-C5-C6 131° | 0.00 |
| 2 | H15-N1-N2-C3 -77°; N1-N2-C3-O4 -177°; N2-C3-O4-C5 -78°; C3-O4-C5-C6 -124° | 0.56 |
| 3 | H15-N1-N2-C3 -82°; N1-N2-C3-O4 66°; N2-C3-O4-C5 177°; C3-O4-C5-C6 64° | 1.60 |
| 4 | H15-N1-N2-C3 -74°; N1-N2-C3-O4 66°; N2-C3-O4-C5 72°; C3-O4-C5-C6 135° | 2.54 |
| 5 | H15-N1-N2-C3 -27°; N1-N2-C3-O4 166°; N2-C3-O4-C5 67°; C3-O4-C5-C6 -35° | 2.93 |

**NN[C@@]1(S(N)(=O)=O)N[C@@]2(OC(F)(F)F)CCNC[C@@H]2C[C@@H]1F**

| conformer | shape | relative energy (kcal/mol) |
| --- | --- | --- |
| 1 | H23-N1-N2-C3 159°; N1-N2-C3-S4 66°; N2-C3-S4-N5 162°; C3-S4-N5-H26 -147°; N8-C9-O10-C11 70° | 0.00 |
| 2 | H23-N1-N2-C3 -152°; N1-N2-C3-S4 -67°; N2-C3-S4-N5 -151°; C3-S4-N5-H26 -113°; N8-C9-O10-C11 84° | 2.41 |
| 3 | H23-N1-N2-C3 -28°; N1-N2-C3-S4 -89°; N2-C3-S4-N5 168°; C3-S4-N5-H26 -146°; N8-C9-O10-C11 70°; hydrogen bond N1-H···N8 2.25 Å | 2.48 |
| 4 | H23-N1-N2-C3 -158°; N1-N2-C3-S4 -178°; N2-C3-S4-N5 -52°; C3-S4-N5-H26 -68°; N8-C9-O10-C11 77° | 3.05 |
| 5 | H23-N1-N2-C3 82°; N1-N2-C3-S4 -171°; N2-C3-S4-N5 -158°; C3-S4-N5-H26 110°; N8-C9-O10-C11 73°; hydrogen bond N8-H···O7 2.26 Å | 3.22 |

**NN[C@@]1(S(N)(=O)=O)N[C@@]2(OC(F)(F)F)CCNC[C@@H]2C[C@H]1F**

| conformer | shape | relative energy (kcal/mol) |
| --- | --- | --- |
| 1 | H23-N1-N2-C3 90°; N1-N2-C3-S4 -65°; N2-C3-S4-N5 97°; C3-S4-N5-H26 97°; N8-C9-O10-C11 39° | 0.00 |
| 2 | H23-N1-N2-C3 84°; N1-N2-C3-S4 -73°; N2-C3-S4-N5 -173°; C3-S4-N5-H26 138°; N8-C9-O10-C11 70° | 0.50 |
| 3 | H23-N1-N2-C3 144°; N1-N2-C3-S4 -99°; N2-C3-S4-N5 63°; C3-S4-N5-H26 114°; N8-C9-O10-C11 65° | 3.52 |
| 4 | H23-N1-N2-C3 -152°; N1-N2-C3-S4 -76°; N2-C3-S4-N5 -52°; C3-S4-N5-H26 -117°; N8-C9-O10-C11 68° | 4.03 |
| 5 | H23-N1-N2-C3 154°; N1-N2-C3-S4 -163°; N2-C3-S4-N5 -43°; C3-S4-N5-H26 101°; N8-C9-O10-C11 72° | 4.67 |

**NN[C@@]1(S(N)(=O)=O)N[C@@]2(OC(F)(F)F)CCNC[C@H]2C[C@@H]1F**

| conformer | shape | relative energy (kcal/mol) |
| --- | --- | --- |
| 1 | H23-N1-N2-C3 -156°; N1-N2-C3-S4 -77°; N2-C3-S4-N5 177°; C3-S4-N5-H26 -60°; N8-C9-O10-C11 -78° | 0.00 |
| 2 | H23-N1-N2-C3 -82°; N1-N2-C3-S4 66°; N2-C3-S4-N5 158°; C3-S4-N5-H26 -134°; N8-C9-O10-C11 -79°; N2 on C3 axial; S4 on C3 equatorial; O10 on C9 equatorial; C15 on C9 axial; C18 on C19 equatorial; F22 on C21 axial; N8 on C9 equatorial; O10 on C9 axial; C20 on C19 axial | 0.76 |
| 3 | H23-N1-N2-C3 -155°; N1-N2-C3-S4 -78°; N2-C3-S4-N5 -176°; C3-S4-N5-H26 65°; N8-C9-O10-C11 160°; hydrogen bond N5-H···O10 2.27 Å | 1.10 |
| 4 | H23-N1-N2-C3 -75°; N1-N2-C3-S4 -66°; N2-C3-S4-N5 -81°; C3-S4-N5-H26 -96°; N8-C9-O10-C11 74°; N2 on C3 axial; S4 on C3 equatorial; O10 on C9 equatorial; C15 on C9 axial; C18 on C19 equatorial; F22 on C21 axial; N8 on C9 equatorial; O10 on C9 axial; C20 on C19 axial; hydrogen bond N1-H···O6 2.08 Å; hydrogen bond N8-H···O7 2.20 Å | 1.69 |
| 5 | H23-N1-N2-C3 -161°; N1-N2-C3-S4 -70°; N2-C3-S4-N5 73°; C3-S4-N5-H26 -74°; N8-C9-O10-C11 74°; hydrogen bond N2-H···O7 2.28 Å | 5.46 |

**NN[C@@]1(S(N)(=O)=O)N[C@]2(OC(F)(F)F)CCNC[C@@H]2C[C@@H]1F**

| conformer | shape | relative energy (kcal/mol) |
| --- | --- | --- |
| 1 | H23-N1-N2-C3 -79°; N1-N2-C3-S4 73°; N2-C3-S4-N5 176°; C3-S4-N5-H26 64°; N8-C9-O10-C11 72° | 0.00 |
| 2 | H23-N1-N2-C3 74°; N1-N2-C3-S4 -178°; N2-C3-S4-N5 73°; C3-S4-N5-H26 135°; N8-C9-O10-C11 -73° | 1.91 |
| 3 | H23-N1-N2-C3 54°; N1-N2-C3-S4 -178°; N2-C3-S4-N5 -41°; C3-S4-N5-H26 123°; N8-C9-O10-C11 -73° | 1.92 |
| 4 | H23-N1-N2-C3 -23°; N1-N2-C3-S4 -102°; N2-C3-S4-N5 37°; C3-S4-N5-H26 -63°; N8-C9-O10-C11 -71°; hydrogen bond N8-H···O7 2.12 Å | 2.83 |
| 5 | H23-N1-N2-C3 151°; N1-N2-C3-S4 -65°; N2-C3-S4-N5 87°; C3-S4-N5-H26 143°; N8-C9-O10-C11 -72° | 4.49 |